Geometry, computed (isolated molecules, Å, at the energy minimum)

41
C12H22N6S
C 0.2369 1.3754 1.9483
H 1.2793 1.5547 -1.3184
N 1.1320 2.3749 1.3586
H 2.7360 1.5431 0.7253
C -1.1800 -0.6475 1.5407
H 1.7103 -0.9491 2.8885
H -1.1174 0.0798 -2.2962
H -1.4765 1.2210 -0.0993
N 2.7600 -1.1357 -0.8860
N 3.0041 0.7155 0.1878
H 0.0981 -0.9486 -1.5413
N 1.1361 -0.7135 0.8381
C 0.5475 2.9707 0.1497
H -3.6646 -1.1947 -3.0823
C 1.5073 -1.5370 1.9860
N 3.8438 -0.4608 -1.3417
H -3.2380 -2.6583 -3.9803
H -2.0400 0.0150 1.6618
C 0.3300 1.9044 -0.9167
H -2.0601 -1.3472 -3.8459
C -0.0154 0.1957 0.9956
H -2.8280 -0.6865 -0.7251
H 1.2214 3.7461 -0.2124
H -0.2125 2.3524 -1.7516
C 2.2333 -0.3780 0.0558
H -0.9497 -1.0333 2.5346
H -0.6985 -2.4745 0.4999
C -2.8535 -1.8790 -3.3269
H 0.6767 1.0177 2.8804
S -2.2471 -2.7001 -1.8438
H -2.3838 -2.3531 0.9961
C -1.8994 -1.2644 -0.7967
H 1.3006 3.1037 2.0400
H 2.4078 -2.0868 1.7271
C -1.5423 -1.7884 0.5933
H -0.7397 1.8175 2.1910
H 0.7299 -2.2637 2.2106
H -0.4184 3.4435 0.3775
N 3.9856 0.6679 -0.7192
C -0.8003 -0.3599 -1.3482
C -0.5117 0.7613 -0.3546

Structure: CS[C@H]1CC[C@]2(N(C)c3nnn[nH]3)CNCC[C@H]2C1

41
C12H22N6S
H 1.8551 1.9248 0.0734
H 2.7701 0.0617 1.4835
C -3.0835 0.5889 -3.4547
H -2.3666 0.2368 -4.1946
H -1.8444 -0.9906 -1.4397
H 1.6997 -3.0885 0.0410
C -0.8870 0.9160 -1.7900
N -1.5374 0.2949 3.3558
H -1.8868 1.2258 3.4884
C 0.7767 -1.7085 -1.3222
H -3.9095 1.0739 -3.9693
H -1.9099 0.1296 -0.0902
C 0.6300 1.8563 2.2367
C -0.6095 -0.1784 2.4945
H 0.2178 1.9913 3.2327
C 2.1067 -0.6637 1.0078
H -0.5909 2.3753 -0.2579
H 1.7153 1.8117 2.3428
H 1.0926 -1.0572 -2.1382
H -0.3975 -1.6906 0.4343
C 0.0044 1.9024 -1.0443
C -0.0430 -0.9453 -0.2760
H 2.6044 -2.8438 -1.4634
C -1.2635 -0.2512 -0.8846
H 0.3761 2.7291 1.6377
H -3.4708 -0.2509 -2.8833
S -2.3319 1.8313 -2.3898
H 3.6938 -1.6641 0.2331
H 0.1412 -2.4843 -1.7545
C 2.0112 -2.3392 -0.7014
H 1.7923 -1.3947 1.7633
H 0.3274 2.6936 -1.7221
N -2.0798 -0.7413 4.0344
H 1.8413 0.7828 -1.2323
H -0.3551 0.5520 -2.6731
N 2.8200 -1.2828 -0.1022
N 0.1011 0.6279 1.6479
C 0.8470 0.0523 0.4979
N -1.5038 -1.7949 3.5861
C 1.2206 1.2037 -0.4433
N -0.5741 -1.4922 2.6360

Structure: CS[C@H]1CC[C@]2(N(C)c3nnn[nH]3)CNCC[C@@H]2C1

41
C12H22N6S
C -0.4787 1.5592 0.4234
C 0.4761 -1.6425 2.3160
N -0.2380 -0.4180 1.9560
H -0.0436 0.5038 -2.0867
C 1.5775 -0.1518 -4.4931
C 1.4929 -0.9926 -1.8543
H -2.2544 1.2033 -1.5652
C -2.1199 -0.6121 -0.4072
H 1.8257 1.1458 -0.1800
H 3.2211 -0.8690 -0.5583
H 0.0824 -1.9986 3.2631
H -0.0444 2.2199 1.1747
C 2.1370 -0.9439 -0.4610
H -2.2045 2.6075 0.3593
N 0.3989 0.4163 4.1369
H 1.5513 -1.4952 2.4379
N -1.9388 1.6385 0.4912
C 0.0182 -0.5516 -1.8156
H -2.5719 -1.2208 -1.1921
H -1.9808 1.6203 2.4900
S 2.4917 0.0489 -2.9558
H 1.9394 -1.8861 0.0498
N -1.2836 1.3713 3.1851
H 2.1136 0.2943 1.3185
N -0.1322 1.3724 4.9477
H -0.1128 1.9066 -0.5484
C 0.0714 0.1364 0.6058
H 1.5575 -2.0131 -2.2365
H 2.1190 0.4016 -5.2561
H 1.5351 -1.2009 -4.7809
H -3.6297 0.9198 -0.4946
H 0.5703 0.2517 -4.4156
H -2.4933 -0.9735 0.5517
C 1.6005 0.2230 0.3587
H -0.3909 -1.8209 -0.1669
C -0.3306 0.4386 3.0368
C -0.6005 -0.7844 -0.4368
N -1.1302 1.9619 4.3820
H 0.3003 -2.4028 1.5605
C -2.5469 0.8348 -0.5728
H -0.5541 -1.0977 -2.5674

Structure: CS[C@H]1CC[C@@]2(N(C)c3nnn[nH]3)CNCC[C@H]2C1

41
C12H22N6S
N -2.4732 -2.4805 -2.5861
C 4.6746 1.3827 0.0799
H 0.3329 -2.6093 1.6481
H 1.1729 0.9130 1.7635
H 1.8741 -1.6590 0.2781
N -2.8559 -1.3555 -0.8490
N -3.4065 -1.8183 -1.9764
C 2.0876 -0.6326 0.5842
H -1.3765 -2.3116 2.0183
H 3.0068 -0.6549 1.1709
C 2.2908 0.1987 -0.6846
H 1.1234 1.0736 -2.2726
H -1.0523 1.4422 2.0150
H -3.3373 2.1458 -0.7457
N -1.3072 -2.4257 -1.8960
C -1.3784 1.3767 -1.2517
H 0.8344 -0.7004 2.3487
H 3.0128 -0.2985 -1.3348
N -0.6532 -1.4388 0.1985
H 4.7100 0.7528 0.9659
C 0.9740 0.3798 -1.4433
C -0.3761 -0.0602 0.6522
H -1.8057 0.5958 -1.8789
H 0.2718 1.8089 -0.0328
H 0.6741 -0.5814 -1.8649
H -2.0077 2.8085 0.2149
H -0.9169 -3.4258 0.7235
C -1.5574 -1.7015 -0.8230
H -3.2688 -0.6469 -0.2375
H 5.1479 0.8725 -0.7566
C -1.4737 0.5453 1.5405
C 0.9424 -0.1040 1.4417
C -2.4016 1.8931 -0.2480
C -0.6564 -2.4908 1.2120
H -1.1029 2.1943 -1.9208
N -2.6798 0.8740 0.7742
H 5.2153 2.3031 0.2859
H -3.3815 1.2289 1.4109
C -0.1204 0.9093 -0.5240
S 2.9862 1.8485 -0.3353
H -1.7427 -0.1519 2.3353

Structure: CS[C@H]1CC[C@@]2(N(C)c3nnn[nH]3)CNCC[C@@H]2C1